## Bond strengths of N#Cc1cccc([N+](=O)[O-])c1, computed (gas phase, 298.15 K, from a machine-learned potential, ±2 kJ/mol)

{"bond": "C-N", "radicals_formed": "N#Cc1c[c]ccc1 + O=[N+][O-]", "bond_dissociation_enthalpy_kj_per_mol": 299.1}
{"bond": "C-H", "radicals_formed": "N#Cc1c[c]cc([N+](=O)[O-])c1 + [H]", "bond_dissociation_enthalpy_kj_per_mol": 478.0}
{"bond": "C-H", "radicals_formed": "N#Cc1[c]ccc([N+](=O)[O-])c1 + [H]", "bond_dissociation_enthalpy_kj_per_mol": 482.2}
{"bond": "C-H", "radicals_formed": "N#Cc1cc[c]c([N+](=O)[O-])c1 + [H]", "bond_dissociation_enthalpy_kj_per_mol": 485.8}
{"bond": "C-H", "radicals_formed": "N#Cc1[c]c([N+](=O)[O-])ccc1 + [H]", "bond_dissociation_enthalpy_kj_per_mol": 491.9}
{"bond": "C-C", "radicals_formed": "[C]#N + O=[N+]([O-])c1c[c]ccc1", "bond_dissociation_enthalpy_kj_per_mol": 551.1}